Bond dissociation enthalpy by substituent, computed (gas phase, 298.15 K, machine-learned potential, ±0.5 kcal/mol)

substituent: molecule, product, bond dissociation enthalpy (kcal/mol)
dimethylamino: CC(=O)Nc1ccc2nc(N(C)C)[nH]c2c1, CC(=O)Nc1ccc2c(c1)[N]C(N(C)C)=N2 + [H], 82.2
amino: CC(=O)Nc1ccc2nc(N)[nH]c2c1, CC(=O)Nc1ccc2c(c1)[N]C(N)=N2 + [H], 85.7
methoxy: COc1nc2ccc(NC(C)=O)cc2[nH]1, COC1=Nc2ccc(NC(C)=O)cc2[N]1 + [H], 91.3
mercapto: CC(=O)Nc1ccc2nc(S)[nH]c2c1, CC(=O)Nc1ccc2c(c1)[N]C(S)=N2 + [H], 91.3
hydroxy: CC(=O)Nc1ccc2nc(O)[nH]c2c1, CC(=O)Nc1ccc2c(c1)[N]C(O)=N2 + [H], 91.6
fluoro: CC(=O)Nc1ccc2nc(F)[nH]c2c1, CC(=O)Nc1ccc2c(c1)[N]C(F)=N2 + [H], 92.1
methylthio: CSc1nc2ccc(NC(C)=O)cc2[nH]1, CSC1=Nc2ccc(NC(C)=O)cc2[N]1 + [H], 92.2
acetamido: CC(=O)Nc1ccc2nc(NC(C)=O)[nH]c2c1, CC(=O)NC1=Nc2ccc(NC(C)=O)cc2[N]1 + [H], 93.1
vinyl: C=Cc1nc2ccc(NC(C)=O)cc2[nH]1, C=CC1=Nc2ccc(NC(C)=O)cc2[N]1 + [H], 93.9
cyclopropyl: CC(=O)Nc1ccc2nc(C3CC3)[nH]c2c1, CC(=O)Nc1ccc2c(c1)[N]C(C1CC1)=N2 + [H], 94.1
chloro: CC(=O)Nc1ccc2nc(Cl)[nH]c2c1, CC(=O)Nc1ccc2c(c1)[N]C(Cl)=N2 + [H], 94.4
bromo: CC(=O)Nc1ccc2nc(Br)[nH]c2c1, CC(=O)Nc1ccc2c(c1)[N]C(Br)=N2 + [H], 94.9
tert-butyl: CC(=O)Nc1ccc2nc(C(C)(C)C)[nH]c2c1, CC(=O)Nc1ccc2c(c1)[N]C(C(C)(C)C)=N2 + [H], 94.9
isopropyl: CC(=O)Nc1ccc2nc(C(C)C)[nH]c2c1, CC(=O)Nc1ccc2c(c1)[N]C(C(C)C)=N2 + [H], 95.2
ethyl: CCc1nc2ccc(NC(C)=O)cc2[nH]1, CCC1=Nc2ccc(NC(C)=O)cc2[N]1 + [H], 95.2
methyl: CC(=O)Nc1ccc2nc(C)[nH]c2c1, CC(=O)Nc1ccc2c(c1)[N]C(C)=N2 + [H], 95.4
hydroxymethyl: CC(=O)Nc1ccc2nc(CO)[nH]c2c1, CC(=O)Nc1ccc2c(c1)[N]C(CO)=N2 + [H], 95.8
acetoxy: CC(=O)Nc1ccc2nc(OC(C)=O)[nH]c2c1, CC(=O)Nc1ccc2c(c1)[N]C(OC(C)=O)=N2 + [H], 95.9
cyano: CC(=O)Nc1ccc2nc(C#N)[nH]c2c1, CC(=O)Nc1ccc2c(c1)[N]C(C#N)=N2 + [H], 96.4
ethynyl: C#Cc1nc2ccc(NC(C)=O)cc2[nH]1, C#CC1=Nc2ccc(NC(C)=O)cc2[N]1 + [H], 96.5
trifluoromethyl: CC(=O)Nc1ccc2nc(C(F)(F)F)[nH]c2c1, CC(=O)Nc1ccc2c(c1)[N]C(C(F)(F)F)=N2 + [H], 96.7
H: CC(=O)Nc1ccc2nc[nH]c2c1, CC(=O)Nc1ccc2c(c1)[N]C=N2 + [H], 96.9
aminomethyl: CC(=O)Nc1ccc2nc(CN)[nH]c2c1, CC(=O)Nc1ccc2c(c1)[N]C(CN)=N2 + [H], 96.9
nitro: CC(=O)Nc1ccc2nc([N+](=O)[O-])[nH]c2c1, CC(=O)Nc1ccc2c(c1)[N]C([N+](=O)[O-])=N2 + [H], 99.3
methylsulfonyl: CC(=O)Nc1ccc2nc(S(C)(=O)=O)[nH]c2c1, CC(=O)Nc1ccc2c(c1)[N]C(S(C)(=O)=O)=N2 + [H], 100.1
formyl: CC(=O)Nc1ccc2nc(C=O)[nH]c2c1, CC(=O)Nc1ccc2c(c1)[N]C(C=O)=N2 + [H], 101.5
methoxycarbonyl: COC(=O)c1nc2ccc(NC(C)=O)cc2[nH]1, COC(=O)C1=Nc2ccc(NC(C)=O)cc2[N]1 + [H], 101.7
carboxy: CC(=O)Nc1ccc2nc(C(=O)O)[nH]c2c1, CC(=O)Nc1ccc2c(c1)[N]C(C(=O)O)=N2 + [H], 102.2
acetyl: CC(=O)Nc1ccc2nc(C(C)=O)[nH]c2c1, CC(=O)Nc1ccc2c(c1)[N]C(C(C)=O)=N2 + [H], 102.4
carbamoyl: CC(=O)Nc1ccc2nc(C(N)=O)[nH]c2c1, CC(=O)Nc1ccc2c(c1)[N]C(C(N)=O)=N2 + [H], 102.6

2-furyl: CC(=O)OC(C)Cc1ccco1, CC(=O)OC(C)[CH]c1ccco1 + [H], 86.3
2-thienyl: CC(=O)OC(C)Cc1cccs1, CC(=O)OC(C)[CH]c1cccs1 + [H], 86.6
vinyl: C=CCC(C)OC(C)=O, C=C[CH]C(C)OC(C)=O + [H], 86.9
4-methoxyphenyl: COc1ccc(CC(C)OC(C)=O)cc1, COc1ccc([CH]C(C)OC(C)=O)cc1 + [H], 89.3
4-nitrophenyl: CC(=O)OC(C)Cc1ccc([N+](=O)[O-])cc1, CC(=O)OC(C)[CH]c1ccc([N+](=O)[O-])cc1 + [H], 89.4
propynyl: CC#CCC(C)OC(C)=O, CC#C[CH]C(C)OC(C)=O + [H], 89.7
4-methylphenyl: CC(=O)OC(C)Cc1ccc(C)cc1, CC(=O)OC(C)[CH]c1ccc(C)cc1 + [H], 89.7
amino: CC(=O)OC(C)CN, CC(=O)OC(C)[CH]N + [H], 90.4
4-cyanophenyl: CC(=O)OC(C)Cc1ccc(C#N)cc1, CC(=O)OC(C)[CH]c1ccc(C#N)cc1 + [H], 90.4
acetamido: CC(=O)NCC(C)OC(C)=O, CC(=O)N[CH]C(C)OC(C)=O + [H], 90.8
4-chlorophenyl: CC(=O)OC(C)Cc1ccc(Cl)cc1, CC(=O)OC(C)[CH]c1ccc(Cl)cc1 + [H], 90.9
dimethylamino: CC(=O)OC(C)CN(C)C, CC(=O)OC(C)[CH]N(C)C + [H], 91.2
4-fluorophenyl: CC(=O)OC(C)Cc1ccc(F)cc1, CC(=O)OC(C)[CH]c1ccc(F)cc1 + [H], 91.3
hydroxy: CC(=O)OC(C)CO, CC(=O)OC(C)[CH]O + [H], 91.7
formyl: CC(=O)OC(C)CC=O, CC(=O)OC(C)[CH]C=O + [H], 92.5
acetyl: CC(=O)CC(C)OC(C)=O, CC(=O)[CH]C(C)OC(C)=O + [H], 93.6
methylthio: CSCC(C)OC(C)=O, CS[CH]C(C)OC(C)=O + [H], 93.6
dihydroxyboryl: CC(=O)OC(C)CB(O)O, CC(=O)OC(C)[CH]B(O)O + [H], 94.1
methoxy: COCC(C)OC(C)=O, CO[CH]C(C)OC(C)=O + [H], 94.5
cyano: CC(=O)OC(C)CC#N, CC(=O)OC(C)[CH]C#N + [H], 94.7
mercapto: CC(=O)OC(C)CS, CC(=O)OC(C)[CH]S + [H], 94.9
carbamoyl: CC(=O)OC(C)CC(N)=O, CC(=O)OC(C)[CH]C(N)=O + [H], 95.8
carboxy: CC(=O)OC(C)CC(=O)O, CC(=O)OC(C)[CH]C(=O)O + [H], 96.1
phenoxy: CC(=O)OC(C)COc1ccccc1, CC(=O)OC(C)[CH]Oc1ccccc1 + [H], 96.3
cyclopropyl: CC(=O)OC(C)CC1CC1, CC(=O)OC(C)[CH]C1CC1 + [H], 97.3
silyl: CC(=O)OC(C)C[SiH3], CC(=O)OC(C)[CH][SiH3] + [H], 98.2
2-hydroxyethyl: CC(=O)OC(C)CCCO, CC(=O)OC(C)[CH]CCO + [H], 98.3
chloromethyl: CC(=O)OC(C)CCCl, CC(=O)OC(C)[CH]CCl + [H], 99.1
bromo: CC(=O)OC(C)CBr, CC(=O)OC(C)[CH]Br + [H], 99.2
trimethylsilyl: CC(=O)OC(C)C[Si](C)(C)C, CC(=O)OC(C)[CH][Si](C)(C)C + [H], 99.4
nitro: CC(=O)OC(C)C[N+](=O)[O-], CC(=O)OC(C)[CH][N+](=O)[O-] + [H], 99.7
acetoxy: CC(=O)OCC(C)OC(C)=O, CC(=O)O[CH]C(C)OC(C)=O + [H], 99.8
carboxymethyl: CC(=O)OC(C)CCC(=O)O, CC(=O)OC(C)[CH]CC(=O)O + [H], 100.0
benzyl: CC(=O)OC(C)CCc1ccccc1, CC(=O)OC(C)[CH]Cc1ccccc1 + [H], 100.1
ethyl: CCCC(C)OC(C)=O, CC[CH]C(C)OC(C)=O + [H], 100.1
hydroxymethyl: CC(=O)OC(C)CCO, CC(=O)OC(C)[CH]CO + [H], 100.2
isopropyl: CC(=O)OC(C)CC(C)C, CC(=O)OC(C)[CH]C(C)C + [H], 100.4
allyl: C=CCCC(C)OC(C)=O, C=CC[CH]C(C)OC(C)=O + [H], 100.6
methylsulfonyl: CC(=O)OC(C)CS(C)(=O)=O, CC(=O)OC(C)[CH]S(C)(=O)=O + [H], 100.7
cyanomethyl: CC(=O)OC(C)CCC#N, CC(=O)OC(C)[CH]CC#N + [H], 100.8

dimethylamino: CN(C)c1cnc(Br)nc1, CN(C)c1[c]nc(Br)nc1 + [H], 104.9
carbamoyl: NC(=O)c1cnc(Br)nc1, NC(=O)c1[c]nc(Br)nc1 + [H], 105.0
tert-butyl: CC(C)(C)c1cnc(Br)nc1, CC(C)(C)c1[c]nc(Br)nc1 + [H], 105.8
methoxy: COc1cnc(Br)nc1, COc1[c]nc(Br)nc1 + [H], 106.0
acetamido: CC(=O)Nc1cnc(Br)nc1, CC(=O)Nc1[c]nc(Br)nc1 + [H], 106.1
isopropyl: CC(C)c1cnc(Br)nc1, CC(C)c1[c]nc(Br)nc1 + [H], 106.3
vinyl: C=Cc1cnc(Br)nc1, C=Cc1[c]nc(Br)nc1 + [H], 106.3
hydroxy: Oc1cnc(Br)nc1, Oc1[c]nc(Br)nc1 + [H], 106.4
acetyl: CC(=O)c1cnc(Br)nc1, CC(=O)c1[c]nc(Br)nc1 + [H], 106.4
methylthio: CSc1cnc(Br)nc1, CSc1[c]nc(Br)nc1 + [H], 106.5
amino: Nc1cnc(Br)nc1, Nc1[c]nc(Br)nc1 + [H], 106.7
hydroxymethyl: OCc1cnc(Br)nc1, OCc1[c]nc(Br)nc1 + [H], 106.8
ethyl: CCc1cnc(Br)nc1, CCc1[c]nc(Br)nc1 + [H], 106.9
methyl: Cc1cnc(Br)nc1, Cc1[c]nc(Br)nc1 + [H], 106.9
aminomethyl: NCc1cnc(Br)nc1, NCc1[c]nc(Br)nc1 + [H], 107.0
phenyl: Brc1ncc(-c2ccccc2)cn1, Brc1n[c]c(-c2ccccc2)cn1 + [H], 107.0
benzyl: Brc1ncc(Cc2ccccc2)cn1, Brc1n[c]c(Cc2ccccc2)cn1 + [H], 107.3
cyclopropyl: Brc1ncc(C2CC2)cn1, Brc1n[c]c(C2CC2)cn1 + [H], 107.4
H: Brc1ncccn1, Brc1n[c]ccn1 + [H], 107.5
mercapto: Sc1cnc(Br)nc1, Sc1[c]nc(Br)nc1 + [H], 107.6
acetoxy: CC(=O)Oc1cnc(Br)nc1, CC(=O)Oc1[c]nc(Br)nc1 + [H], 108.1
trifluoromethyl: FC(F)(F)c1cnc(Br)nc1, FC(F)(F)c1[c]nc(Br)nc1 + [H], 108.3
fluoro: Fc1cnc(Br)nc1, Fc1[c]nc(Br)nc1 + [H], 108.4
ethynyl: C#Cc1cnc(Br)nc1, C#Cc1[c]nc(Br)nc1 + [H], 108.5
methoxycarbonyl: COC(=O)c1cnc(Br)nc1, COC(=O)c1[c]nc(Br)nc1 + [H], 108.5
carboxy: O=C(O)c1cnc(Br)nc1, O=C(O)c1[c]nc(Br)nc1 + [H], 108.6
bromo: Brc1cnc(Br)nc1, Brc1[c]nc(Br)nc1 + [H], 108.7
methylsulfonyl: CS(=O)(=O)c1cnc(Br)nc1, CS(=O)(=O)c1[c]nc(Br)nc1 + [H], 108.7
chloro: Clc1cnc(Br)nc1, Clc1[c]nc(Br)nc1 + [H], 108.8
cyano: N#Cc1cnc(Br)nc1, N#Cc1[c]nc(Br)nc1 + [H], 108.9
formyl: O=Cc1cnc(Br)nc1, O=Cc1[c]nc(Br)nc1 + [H], 109.3
nitro: O=[N+]([O-])c1cnc(Br)nc1, O=[N+]([O-])c1[c]nc(Br)nc1 + [H], 109.9